Bonds broken and formed, calculated (gas phase, 298.15 K, bond dissociation enthalpies in kJ/mol, ±2 kJ/mol)

COOCCCCC(C)=O + CCl (chloromethane) -> CCCC(C)=O + COOCCCl: ΔH -2.5 kJ/mol
  broken: C-C in COOCCCCC(C)=O 379.4, C-Cl in CCl (chloromethane) 349.7
  formed: C-C in CCCC(C)=O 374.4, C-Cl in COOCCCl 357.2